## Tautomers (calculated, gas phase, 298.15 K, ±0.02 eV)

{"tautomer_a": "C#CC1=CNC(=Cc2ccccc2)C=N1", "tautomer_b": "C#Cc1cnc(Cc2ccccc2)cn1", "delta_h_a_to_b_ev": -0.667, "delta_g_a_to_b_ev": -0.665, "b_at_equilibrium": ">99"}
{"tautomer_a": "C#Cc1c[nH]c(=NC(=C)O)cn1", "tautomer_b": "C#Cc1cnc(NC(C)=O)cn1", "delta_h_a_to_b_ev": -1.449, "delta_g_a_to_b_ev": -1.493, "b_at_equilibrium": ">99"}
{"tautomer_a": "C#Cc1cnc(N=C(C)O)cn1", "tautomer_b": "C#Cc1cnc(NC(C)=O)cn1", "delta_h_a_to_b_ev": -0.252, "delta_g_a_to_b_ev": -0.291, "b_at_equilibrium": ">99"}
{"tautomer_a": "C#Cc1c[nH]c(=NC(C)=O)cn1", "tautomer_b": "C#Cc1cnc(NC(C)=O)cn1", "delta_h_a_to_b_ev": -0.408, "delta_g_a_to_b_ev": -0.436, "b_at_equilibrium": ">99"}
{"tautomer_a": "C#Cc1cnc(NC(=C)O)cn1", "tautomer_b": "C#Cc1cnc(NC(C)=O)cn1", "delta_h_a_to_b_ev": -0.930, "delta_g_a_to_b_ev": -0.968, "b_at_equilibrium": ">99"}
{"tautomer_a": "C#Cc1c[nH]c(=O)cn1", "tautomer_b": "C#Cc1cnc(O)cn1", "delta_h_a_to_b_ev": -0.077, "delta_g_a_to_b_ev": -0.070, "b_at_equilibrium": 94}
{"tautomer_a": "C#Cc1cnc(OC(=C)O)cn1", "tautomer_b": "C#Cc1cnc(OC(C)=O)cn1", "delta_h_a_to_b_ev": -0.929, "delta_g_a_to_b_ev": -0.973, "b_at_equilibrium": ">99"}
{"tautomer_a": "C#Cc1c[nH]c(=S)cn1", "tautomer_b": "C#Cc1cnc(S)cn1", "delta_h_a_to_b_ev": -0.121, "delta_g_a_to_b_ev": -0.138, "b_at_equilibrium": ">99"}
{"tautomer_a": "C=Cc1cnc(C(=N)O)cn1", "tautomer_b": "C=Cc1cnc(C(N)=O)cn1", "delta_h_a_to_b_ev": -0.514, "delta_g_a_to_b_ev": -0.540, "b_at_equilibrium": ">99"}